# Reaction energies (computed, gas phase, 298.15 K, machine-learned potential, ±0.5 kcal/mol)

reaction,type,ΔH (kcal/mol),Gibbs energy of reaction (kcal/mol)
CC(F)CCC=O + O → CC(F)CCC(O)O,hydration of the carbonyl group,-6.5,4.7
CC(F)CCC=O + ClCl → CC(F)(Cl)CCC=O + Cl,chlorination of a saturated carbon,-32.3,-31.4
CC(F)CCCN + C → CC(C)F + CCCN,exchange of groups with methane,2.4,0.5
CC(F)CCCN + ClCl → NCCCC(F)CCl + Cl,chlorination of a saturated carbon,-26.7,-26.0
CC(F)CCCl + O → CC(F)CCO + Cl,exchange of chlorine for hydroxyl,6.0,6.8
CC(F)CCCl + ClCl → FC(CCl)CCCl + Cl,chlorination of a saturated carbon,-26.2,-25.6